**Calculated bond dissociation enthalpies (gas phase, 298.15 K, ±0.6 kcal/mol)**

**N#Cc1ccc(-c2ccon2)cc1**

| bond | radicals formed | bond dissociation enthalpy (kcal/mol) |
| --- | --- | --- |
| C-C | [C]#N + [c]1ccc(-c2ccon2)cc1 | 133.6 |
| C-C | N#Cc1cc[c]cc1 + [c]1ccon1 | 123.5 |
| C-H | N#Cc1ccc(-c2[c]con2)cc1 + [H] (hydrogen atom) | 121.1 |
| C-H | N#Cc1ccc(-c2c[c]on2)cc1 + [H] (hydrogen atom) | 119.1 |
| C-H | N#Cc1[c]cc(-c2ccon2)cc1 + [H] (hydrogen atom) | 114.7 |
| C-H | N#Cc1c[c]c(-c2ccon2)cc1 + [H] (hydrogen atom) | 113.2 |

**CP(C)c1cc(C2CC2)[nH]n1**

| bond | radicals formed | bond dissociation enthalpy (kcal/mol) |
| --- | --- | --- |
| C-H | CP(C)c1[c]c(C2CC2)[nH]n1 + [H] (hydrogen atom) | 120.2 |
| C-C | CP(C)c1c[c][nH]n1 + [CH]1CC1 | 119.8 |
| C-H | CP(C)c1cc(C2[CH]C2)[nH]n1 + [H] (hydrogen atom) | 108.5 |
| N-H | CP(C)C1=N[N]C(C2CC2)=C1 + [H] (hydrogen atom) | 99.4 |
| C-H | [CH2]P(C)c1cc(C2CC2)[nH]n1 + [H] (hydrogen atom) | 98.1 |
| C-H | CP(C)c1cc([C]2CC2)[nH]n1 + [H] (hydrogen atom) | 97.9 |
| C-P | C[P]C + [c]1cc(C2CC2)[nH]n1 | 90.5 |
| C-P | [CH3] (methyl radical) + C[P]c1cc(C2CC2)[nH]n1 | 70.3 |

**CCc1cccc(OCN(C)C)c1**

| bond | radicals formed | bond dissociation enthalpy (kcal/mol) |
| --- | --- | --- |
| C-H | CCc1[c]ccc(OCN(C)C)c1 + [H] (hydrogen atom) | 113.5 |
| C-H | CCc1cc[c]c(OCN(C)C)c1 + [H] (hydrogen atom) | 112.5 |
| C-H | CCc1c[c]cc(OCN(C)C)c1 + [H] (hydrogen atom) | 112.2 |
| C-H | CCc1[c]c(OCN(C)C)ccc1 + [H] (hydrogen atom) | 112.1 |
| C-C | [CH2]C (ethyl radical) + CN(C)COc1c[c]ccc1 | 101.9 |
| C-H | [CH2]Cc1cccc(OCN(C)C)c1 + [H] (hydrogen atom) | 101.8 |
| C-O | CCc1c[c]ccc1 + CN(C)C[O] | 101.2 |
| C-H | CCc1cccc(O[CH]N(C)C)c1 + [H] (hydrogen atom) | 94.1 |
| C-H | [CH2]N(C)COc1cccc(CC)c1 + [H] (hydrogen atom) | 94.0 |
| C-H | C[CH]c1cccc(OCN(C)C)c1 + [H] (hydrogen atom) | 87.2 |
| C-N | [CH2]Oc1cccc(CC)c1 + C[N]C | 81.7 |
| C-N | CCc1cccc(OC[N]C)c1 + [CH3] (methyl radical) | 80.7 |
| C-C | [CH3] (methyl radical) + [CH2]c1cccc(OCN(C)C)c1 | 77.4 |
| C-O | CCc1cccc([O])c1 + [CH2]N(C)C | 62.5 |